Conformers of Cc1ccc(C/N=C\CCO)cc1 (calculated, isolated molecules, atoms numbered as in the SMILES, hydrogens last, ±0.004 eV)

conformer: shape, ΔE (eV)
1: C4-C5-C6-N7 126°; C5-C6-N7-C8 -122°; N7-C8-C9-C10 95°; C8-C9-C10-O11 -69°; C9-C10-O11-H26 66°, 0.000
2: C4-C5-C6-N7 -130°; C5-C6-N7-C8 77°; N7-C8-C9-C10 -120°; C8-C9-C10-O11 55°; C9-C10-O11-H26 50°, 0.011
3: C4-C5-C6-N7 38°; C5-C6-N7-C8 90°; N7-C8-C9-C10 -111°; C8-C9-C10-O11 75°; C9-C10-O11-H26 -50°, 0.031
4: C4-C5-C6-N7 -149°; C5-C6-N7-C8 80°; N7-C8-C9-C10 104°; C8-C9-C10-O11 -64°; C9-C10-O11-H26 64°, 0.046
5: C4-C5-C6-N7 -135°; C5-C6-N7-C8 74°; N7-C8-C9-C10 -104°; C8-C9-C10-O11 -62°; C9-C10-O11-H26 173°, 0.057